## Electron affinities of radicals (calculated, gas phase, 298.15 K, from a machine-learned potential, ±0.5 kcal/mol)

radical,anion,electron affinity (kcal/mol)
O=CCCC(=O)[C]1CC1,O=CCCC(=O)[C-]1CC1,45.4
O=CC[CH]C(=O)C1CC1,O=CC[CH-]C(=O)C1CC1,51.5
O=C[CH]CC(=O)C1CC1,O=C[CH-]CC(=O)C1CC1,51.8
CC(C)(C)C1[CH]C(=O)N(C#N)CC1,CC(C)(C)C1[CH-]C(=O)N(C#N)CC1,52.3
[C]#Cc1nnc(CCO)nc1[N+](=O)[O-],[C-]#Cc1nnc(CCO)nc1[N+](=O)[O-],101.2